Reaction thermochemistry, computed (isolated molecules, 298.15 K, ±3 kJ/mol)

reaction: heat of reaction (kJ/mol); ΔG (kJ/mol)
COC(C)O + CS(=O)(=O)O -> COC(C)OS(C)(=O)=O + O: -11.3; -5.3
CC + COCOS(C)(=O)=O -> COC(C)OS(C)(=O)=O + C: -33.2; -30.3
COC(CCl)OS(C)(=O)=O + Cl -> COC(C)OS(C)(=O)=O + ClCl: 105.6; 103.6
COC(C)N + CS(=O)(=O)O -> COC(C)OS(C)(=O)=O + N: -13.0; -6.7
CC(OCCl)OS(C)(=O)=O + Cl -> COC(C)OS(C)(=O)=O + ClCl: 128.4; 124.2
CBr + CCOS(C)(=O)=O -> CS(=O)(=O)OCCBr + C: -8.3; -1.1
CS(=O)(=O)O + OCCBr -> CS(=O)(=O)OCCBr + O: -8.5; -3.5
CCBr + COS(C)(=O)=O -> CS(=O)(=O)OCCBr + C: -15.2; -5.0
CS(=O)(=O)OCCN + Br -> CS(=O)(=O)OCCBr + N: -11.9; -15.9
NCCBr + CS(=O)(=O)O -> CS(=O)(=O)OCCBr + N: 2.8; 7.7
CS(=O)(=O)OCCCl + Br -> CS(=O)(=O)OCCBr + Cl: -9.8; -9.6
C=COS(C)(=O)=O + Br -> CS(=O)(=O)OCCBr: -70.2; -24.3
O=S(=O)(CCl)OCCBr + Cl -> CS(=O)(=O)OCCBr + ClCl: 94.1; 90.6
CCCN + COS(C)(=O)=O -> CS(=O)(=O)OCCCN + C: -31.1; -17.5
CS(=O)(=O)OCCC(N)Cl + Cl -> CS(=O)(=O)OCCCN + ClCl: 145.8; 140.4
CCCOS(C)(=O)=O + CN -> CS(=O)(=O)OCCCN + C: -24.6; -13.1
CS(=O)(=O)O + NCCCO -> CS(=O)(=O)OCCCN + O: -15.4; -9.7
NCCCOS(=O)(=O)CCl + Cl -> CS(=O)(=O)OCCCN + ClCl: 97.4; 92.3
NCCCN + CS(=O)(=O)O -> CS(=O)(=O)OCCCN + N: -14.0; -7.4